# Conformers of CO[C@@H]1NC[C@@]2(OC)[C@@H]1CC[C@]2(C#N)P(C)C, computed (gas phase, atoms numbered as in the SMILES, hydrogens last, ±0.1 kcal/mol)

conformer: shape | energy above the lowest (kcal/mol)
1: C1-O2-C3-N4 -72°; C5-C6-O7-C8 54°; C11-C12-P15-C16 65° | 0.00
2: C1-O2-C3-N4 -138°; C5-C6-O7-C8 54°; C11-C12-P15-C16 164° | 1.26
3: C1-O2-C3-N4 -175°; C5-C6-O7-C8 68°; C11-C12-P15-C16 161° | 3.35
4: C1-O2-C3-N4 -67°; C5-C6-O7-C8 68°; C11-C12-P15-C16 162° | 3.41